## Bond strengths (computed, isolated molecules, 298.15 K, machine-learned potential, ±0.02 eV)

### O=C(O)C=CCC1CC1

{"bond": "C-O", "radicals_formed": "O=[C]C=CCC1CC1 + [OH]", "bond_dissociation_enthalpy_ev": 4.708}
{"bond": "C-C", "radicals_formed": "O=[C]O + [CH]=CCC1CC1", "bond_dissociation_enthalpy_ev": 4.594}
{"bond": "C-C", "radicals_formed": "[CH]=CC(=O)O + [CH2]C1CC1", "bond_dissociation_enthalpy_ev": 4.362}
{"bond": "C-C", "radicals_formed": "[CH2]C=CC(=O)O + [CH]1CC1", "bond_dissociation_enthalpy_ev": 3.577}
{"bond": "O-H", "radicals_formed": "[O]C(=O)C=CCC1CC1 + [H]", "bond_dissociation_enthalpy_ev": 4.738}
{"bond": "C-H", "radicals_formed": "O=C(O)[C]=CCC1CC1 + [H]", "bond_dissociation_enthalpy_ev": 4.890}
{"bond": "C-H", "radicals_formed": "O=C(O)C=[C]CC1CC1 + [H]", "bond_dissociation_enthalpy_ev": 4.720}
{"bond": "C-H", "radicals_formed": "O=C(O)C=C[CH]C1CC1 + [H]", "bond_dissociation_enthalpy_ev": 3.521}
{"bond": "C-H", "radicals_formed": "O=C(O)C=CC[C]1CC1 + [H]", "bond_dissociation_enthalpy_ev": 4.626}
{"bond": "C-H", "radicals_formed": "O=C(O)C=CCC1[CH]C1 + [H]", "bond_dissociation_enthalpy_ev": 4.724}

### O=C(O)C=CC[N+](=O)[O-]

{"bond": "C-O", "radicals_formed": "O=[C]C=CC[N+](=O)[O-] + [OH]", "bond_dissociation_enthalpy_ev": 4.759}
{"bond": "C-C", "radicals_formed": "O=[C]O + [CH]=CC[N+](=O)[O-]", "bond_dissociation_enthalpy_ev": 4.524}
{"bond": "C-C", "radicals_formed": "[CH]=CC(=O)O + [CH2][N+](=O)[O-]", "bond_dissociation_enthalpy_ev": 4.376}
{"bond": "O-H", "radicals_formed": "[O]C(=O)C=CC[N+](=O)[O-] + [H]", "bond_dissociation_enthalpy_ev": 4.821}
{"bond": "C-H", "radicals_formed": "O=C(O)[C]=CC[N+](=O)[O-] + [H]", "bond_dissociation_enthalpy_ev": 4.903}
{"bond": "C-H", "radicals_formed": "O=C(O)C=[C]C[N+](=O)[O-] + [H]", "bond_dissociation_enthalpy_ev": 4.808}
{"bond": "C-H", "radicals_formed": "O=C(O)C=C[CH][N+](=O)[O-] + [H]", "bond_dissociation_enthalpy_ev": 3.626}
{"bond": "C-N", "radicals_formed": "[CH2]C=CC(=O)O + O=[N+][O-]", "bond_dissociation_enthalpy_ev": 1.834}

### O=C(O)CC=CCCl

{"bond": "C-O", "radicals_formed": "O=[C]CC=CCCl + [OH]", "bond_dissociation_enthalpy_ev": 4.742}
{"bond": "C-C", "radicals_formed": "O=[C]O + [CH2]C=CCCl", "bond_dissociation_enthalpy_ev": 3.356}
{"bond": "C-C", "radicals_formed": "[CH2]C(=O)O + [CH]=CCCl", "bond_dissociation_enthalpy_ev": 4.231}
{"bond": "C-C", "radicals_formed": "[CH]=CCC(=O)O + [CH2]Cl", "bond_dissociation_enthalpy_ev": 4.324}
{"bond": "C-Cl", "radicals_formed": "[CH2]C=CCC(=O)O + [Cl]", "bond_dissociation_enthalpy_ev": 3.026}
{"bond": "O-H", "radicals_formed": "[O]C(=O)CC=CCCl + [H]", "bond_dissociation_enthalpy_ev": 4.773}
{"bond": "C-H", "radicals_formed": "O=C(O)[CH]C=CCCl + [H]", "bond_dissociation_enthalpy_ev": 3.537}
{"bond": "C-H", "radicals_formed": "O=C(O)C[C]=CCCl + [H]", "bond_dissociation_enthalpy_ev": 4.777}
{"bond": "C-H", "radicals_formed": "O=C(O)CC=[C]CCl + [H]", "bond_dissociation_enthalpy_ev": 4.734}
{"bond": "C-H", "radicals_formed": "O=C(O)CC=C[CH]Cl + [H]", "bond_dissociation_enthalpy_ev": 3.665}